# Computed conformers (isolated molecules, atoms numbered as in the SMILES, hydrogens last, machine-learned potential, ±0.004 eV)

## CN(CCCO)C(=O)Cc1cccs1

conformer: shape | ΔE (eV)
1: C1-N2-C3-C4 66°; N2-C3-C4-C5 53°; C3-C4-C5-O6 -84°; C4-C5-O6-H24 152°; C1-N2-C7-O8 -168° | 0.000
2: C1-N2-C3-C4 -71°; N2-C3-C4-C5 180°; C3-C4-C5-O6 -64°; C4-C5-O6-H24 180°; C1-N2-C7-O8 -3° | 0.015
3: C1-N2-C3-C4 105°; N2-C3-C4-C5 -71°; C3-C4-C5-O6 59°; C4-C5-O6-H24 51°; C1-N2-C7-O8 178° | 0.044
4: C1-N2-C3-C4 -83°; N2-C3-C4-C5 179°; C3-C4-C5-O6 -63°; C4-C5-O6-H24 179°; C1-N2-C7-O8 169° | 0.050
5: C1-N2-C3-C4 -98°; N2-C3-C4-C5 177°; C3-C4-C5-O6 -63°; C4-C5-O6-H24 179°; C1-N2-C7-O8 180° | 0.069

## CN(CCCl)C(=O)CC1CC1

1: C1-N2-C3-C4 -101°; N2-C3-C4-Cl5 65°; C1-N2-C6-O7 177°; N2-C6-C8-C9 76°; C6-C8-C9-C10 143° | 0.000
2: C1-N2-C3-C4 -98°; N2-C3-C4-Cl5 63°; C1-N2-C6-O7 176°; N2-C6-C8-C9 173°; C6-C8-C9-C10 -89° | 0.004
3: C1-N2-C3-C4 -109°; N2-C3-C4-Cl5 63°; C1-N2-C6-O7 -178°; N2-C6-C8-C9 -77°; C6-C8-C9-C10 -145° | 0.010
4: C1-N2-C3-C4 -98°; N2-C3-C4-Cl5 64°; C1-N2-C6-O7 177°; N2-C6-C8-C9 -89°; C6-C8-C9-C10 -45° | 0.020
5: C1-N2-C3-C4 90°; N2-C3-C4-Cl5 -177°; C1-N2-C6-O7 -170°; N2-C6-C8-C9 175°; C6-C8-C9-C10 -159° | 0.060

## CN(CCCl)C(=O)CCO

1: C1-N2-C3-C4 -100°; N2-C3-C4-Cl5 64°; C1-N2-C6-O7 176°; N2-C6-C8-C9 177°; C6-C8-C9-O10 63°; hydrogen bond O10-H···O7 2.07 Å | 0.000
2: C1-N2-C3-C4 -63°; N2-C3-C4-Cl5 -61°; C1-N2-C6-O7 -3°; N2-C6-C8-C9 179°; C6-C8-C9-O10 -62°; hydrogen bond O10-H···O7 2.08 Å | 0.049
3: C1-N2-C3-C4 56°; N2-C3-C4-Cl5 57°; C1-N2-C6-O7 -175°; N2-C6-C8-C9 -179°; C6-C8-C9-O10 62°; hydrogen bond O10-H···O7 2.09 Å | 0.077
4: C1-N2-C3-C4 -88°; N2-C3-C4-Cl5 67°; C1-N2-C6-O7 0°; N2-C6-C8-C9 179°; C6-C8-C9-O10 62°; hydrogen bond O10-H···O7 2.08 Å | 0.099
5: C1-N2-C3-C4 -95°; N2-C3-C4-Cl5 176°; C1-N2-C6-O7 176°; N2-C6-C8-C9 -177°; C6-C8-C9-O10 180° | 0.189

## CN(CCCl)C(=O)CS(C)(=O)=O

1: C1-N2-C3-C4 -102°; N2-C3-C4-Cl5 62°; C1-N2-C6-O7 -179°; N2-C6-C8-S9 -95°; C6-C8-S9-C10 -65° | 0.000
2: C1-N2-C3-C4 -78°; N2-C3-C4-Cl5 -65°; C1-N2-C6-O7 0°; N2-C6-C8-S9 94°; C6-C8-S9-C10 64° | 0.028
3: C1-N2-C3-C4 -91°; N2-C3-C4-Cl5 175°; C1-N2-C6-O7 172°; N2-C6-C8-S9 96°; C6-C8-S9-C10 67° | 0.031
4: C1-N2-C3-C4 -65°; N2-C3-C4-Cl5 175°; C1-N2-C6-O7 1°; N2-C6-C8-S9 -98°; C6-C8-S9-C10 -65° | 0.047
5: C1-N2-C3-C4 -104°; N2-C3-C4-Cl5 177°; C1-N2-C6-O7 -174°; N2-C6-C8-S9 -88°; C6-C8-S9-C10 -65° | 0.058

## CN(CCF)C(=O)CC1CC1

1: C1-N2-C3-C4 -91°; N2-C3-C4-F5 64°; C1-N2-C6-O7 173°; N2-C6-C8-C9 79°; C6-C8-C9-C10 144° | 0.000
2: C1-N2-C3-C4 87°; N2-C3-C4-F5 -63°; C1-N2-C6-O7 -172°; N2-C6-C8-C9 -177°; C6-C8-C9-C10 89° | 0.008
3: C1-N2-C3-C4 87°; N2-C3-C4-F5 -64°; C1-N2-C6-O7 -170°; N2-C6-C8-C9 177°; C6-C8-C9-C10 -159° | 0.011
4: C1-N2-C3-C4 -87°; N2-C3-C4-F5 64°; C1-N2-C6-O7 172°; N2-C6-C8-C9 -106°; C6-C8-C9-C10 161° | 0.049
5: C1-N2-C3-C4 -70°; N2-C3-C4-F5 -64°; C1-N2-C6-O7 -4°; N2-C6-C8-C9 171°; C6-C8-C9-C10 -158° | 0.079

## CN(CCF)C(=O)C[SiH3]

1: C1-N2-C3-C4 -91°; N2-C3-C4-F5 64°; C1-N2-C6-O7 172°; N2-C6-C8-Si9 -177° | 0.000
2: C1-N2-C3-C4 -88°; N2-C3-C4-F5 63°; C1-N2-C6-O7 171°; N2-C6-C8-Si9 -87° | 0.001
3: C1-N2-C3-C4 -96°; N2-C3-C4-F5 64°; C1-N2-C6-O7 177°; N2-C6-C8-Si9 88° | 0.011
4: C1-N2-C3-C4 -96°; N2-C3-C4-F5 175°; C1-N2-C6-O7 180°; N2-C6-C8-Si9 90° | 0.079
5: C1-N2-C3-C4 -85°; N2-C3-C4-F5 176°; C1-N2-C6-O7 172°; N2-C6-C8-Si9 -87° | 0.088